Calculated positions (Å) and forces (eV/Å, ±0.009), distorted molecules. Atoms in the order of the SMILES, hydrogens last

C=C/C=C(/Cl)C(=O)C1CC1:

Energy above the relaxed shape: 5.348 eV

19
positions, forces
C -1.243 -1.424 -3.303 1.796 -16.710 8.138
C -0.784 -1.165 -2.185 0.435 3.990 6.960
C -0.845 0.382 -1.948 2.476 -3.854 3.605
C -0.416 0.874 -0.709 -1.078 0.792 -4.519
Cl -0.223 2.586 -0.805 0.184 0.963 0.708
C -0.059 0.175 0.497 -1.884 -1.908 1.103
O -0.617 -0.935 0.717 1.680 2.154 -0.141
C 0.825 0.858 1.486 -1.772 -1.324 -4.470
C 0.503 0.711 2.817 -8.311 -2.850 5.661
C 1.490 -0.074 2.357 10.085 -3.600 -0.738
H -1.443 -1.028 -4.006 -4.420 10.247 -15.399
H -1.405 -2.638 -3.542 0.459 2.956 0.597
H -0.734 -1.910 -1.338 0.411 1.292 -1.152
H -0.969 0.891 -2.875 -0.165 0.980 0.023
H 1.151 1.785 1.310 1.792 2.932 -1.508
H 0.563 1.383 3.584 0.697 2.070 1.294
H -0.445 0.055 3.021 1.355 1.409 -0.462
H 2.646 0.229 2.582 -2.846 -0.594 -0.349
H 1.521 -1.148 2.058 -0.893 1.053 0.651

CC(C)(C)NC(=O)NCF:

Energy above the relaxed shape: 2.692 eV

23
positions, forces
C -0.274 -0.587 -2.047 6.255 -1.457 -6.097
C 0.210 -0.859 -0.757 -0.748 -1.791 6.727
C 1.709 -1.157 -0.524 -0.844 -2.179 -2.305
C -0.602 -2.083 -0.101 0.412 1.170 1.342
N -0.211 0.324 0.099 0.404 -2.966 1.674
C 0.046 0.386 1.520 0.027 3.854 -3.324
O 0.595 -0.362 2.274 -0.325 -1.017 0.119
N -0.239 1.742 1.935 -0.227 -4.712 -0.681
C -0.926 2.686 1.237 -4.951 1.901 1.638
F -0.127 3.310 0.409 2.100 1.777 -2.786
H -0.040 -1.537 -2.739 -0.550 1.734 1.428
H -1.248 -0.438 -2.136 -4.141 1.142 -0.208
H 0.425 0.192 -2.607 -1.790 -0.953 1.117
H 2.228 -0.347 -1.015 0.754 0.074 0.063
H 1.873 -2.169 -1.136 0.159 2.125 1.288
H 1.997 -1.318 0.526 -0.345 0.279 -0.570
H -0.405 -2.997 -0.636 0.148 -0.319 -0.233
H -1.723 -1.899 -0.112 1.416 -0.074 0.175
H -0.178 -2.186 0.985 -1.179 0.047 -1.970
H -0.023 1.125 -0.430 0.196 1.735 -0.038
H 0.223 1.808 2.783 0.386 1.322 1.964
H -1.281 3.541 2.004 0.365 -2.045 -1.545
H -1.889 2.332 0.547 2.476 0.351 2.221

N[C@](O)(Cc1ccc(F)cc1)C1CCC1:

Energy above the relaxed shape: 3.473 eV

31
positions, forces
N -1.052 -1.243 0.632 5.618 3.618 2.845
C -0.580 -0.187 -0.281 -1.859 -0.267 0.169
O 0.093 -0.634 -1.395 0.333 -2.603 -2.138
C 0.302 0.814 0.392 1.038 -3.960 4.487
C 1.559 0.113 1.131 -2.849 2.939 -8.092
C 1.493 -0.097 2.360 -0.979 -3.048 11.541
C 2.505 -0.784 3.101 4.304 -0.288 -4.331
C 3.724 -1.106 2.308 -5.573 2.639 -2.032
F 4.724 -1.722 2.737 3.334 -2.173 2.674
C 3.776 -0.821 0.919 -0.158 -0.209 0.859
C 2.650 -0.235 0.396 1.460 0.658 -4.237
C -1.829 0.537 -0.709 0.973 -1.172 -4.325
C -1.782 1.682 -1.685 1.855 3.285 -2.248
C -3.114 1.288 -2.352 1.916 -2.993 -0.503
C -2.872 -0.135 -1.649 2.199 -0.108 -1.789
H -0.247 -1.823 0.922 -0.481 0.636 -0.041
H -1.629 -1.826 0.240 -4.279 -3.651 -2.996
H -0.401 -1.408 -1.829 1.033 1.880 1.126
H -0.249 1.258 1.207 -0.285 0.352 0.016
H 0.673 1.500 -0.222 1.216 2.846 -2.820
H 0.606 0.013 3.056 0.648 0.557 -1.501
H 2.668 -1.101 4.086 -0.978 0.041 1.557
H 4.661 -1.106 0.317 -0.727 0.268 0.521
H 2.621 0.031 -0.741 0.124 -0.652 2.203
H -2.279 0.815 0.091 -3.057 1.786 5.410
H -0.874 1.525 -2.384 -1.544 0.169 0.793
H -1.749 2.841 -1.446 0.185 -2.380 0.339
H -3.960 1.718 -1.919 -1.216 0.961 0.507
H -3.167 1.220 -3.456 -0.042 0.391 0.711
H -2.295 -0.865 -2.338 -1.169 1.126 0.740
H -3.691 -0.629 -1.213 -1.039 -0.646 0.557